Conformers of CN(C)c1cccc(P(C)C)c1C(=O)Cc1ncc[nH]1 (calculated, isolated molecules, atoms numbered as in the SMILES, hydrogens last, ±0.004 eV):

| conformer | shape | relative energy (eV) |
| --- | --- | --- |
| 1 | C1-N2-C4-C5 22°; C7-C8-P9-C10 97°; C8-C12-C13-O14 56°; C12-C13-C15-C16 -125°; C13-C15-C16-N17 132°; hydrogen bond N20-H···O14 2.28 Å | 0.000 |
| 2 | C1-N2-C4-C5 109°; C7-C8-P9-C10 119°; C8-C12-C13-O14 -52°; C12-C13-C15-C16 124°; C13-C15-C16-N17 -135°; hydrogen bond N20-H···O14 2.25 Å | 0.091 |
| 3 | C1-N2-C4-C5 26°; C7-C8-P9-C10 51°; C8-C12-C13-O14 84°; C12-C13-C15-C16 103°; C13-C15-C16-N17 -119° | 0.097 |
| 4 | C1-N2-C4-C5 22°; C7-C8-P9-C10 93°; C8-C12-C13-O14 94°; C12-C13-C15-C16 -32°; C13-C15-C16-N17 131° | 0.098 |